## Calculated bonds broken and formed (gas phase, 298.15 K, bond dissociation enthalpies in kcal/mol, ±0.5 kcal/mol)

CC=CC(=O)CC(N)=O + hydrogen bromide, Br → NC(=O)CBr + CC=CC=O: ΔH 11.7 kcal/mol
  broken: C-C in CC=CC(=O)CC(N)=O 80.9, Br-H in hydrogen bromide, Br 87.2
  formed: C-Br in NC(=O)CBr 66.2, C-H in CC=CC=O 90.2

CC=CC(=O)CC=O + hydrogen peroxide, OO → CC=CC(=O)O + O=CCO: ΔH -71.7 kcal/mol
  broken: C-C in CC=CC(=O)CC=O 75.0, O-O in hydrogen peroxide, OO 50.1
  formed: C-O in CC=CC(=O)O 108.5, C-O in O=CCO 88.3

CC=CC(=O)CCc1ccccc1 + ammonia, N → NC(=O)CCc1ccccc1 + propene, C=CC: ΔH -6.1 kcal/mol
  broken: C-C in CC=CC(=O)CCc1ccccc1 96.8, N-H in ammonia, N 107.2
  formed: C-N in NC(=O)CCc1ccccc1 98.9, C-H in propene, C=CC 111.2

CC=CC(=O)CS + hydrogen chloride, Cl → O=C(C=CCCl)CS + hydrogen, [H][H]: ΔH 18.1 kcal/mol
  broken: C-H in CC=CC(=O)CS 84.9, Cl-H in hydrogen chloride, Cl 103.0
  formed: C-Cl in O=C(C=CCCl)CS 65.7, H-H in hydrogen, [H][H] 104.1

CCC(=O)C=CCC(F)(F)F + chlorine, ClCl → CC(Cl)C(=O)C=CCC(F)(F)F + hydrogen chloride, Cl: ΔH -28.1 kcal/mol
  broken: C-H in CCC(=O)C=CCC(F)(F)F 90.6, Cl-Cl in chlorine, ClCl 57.8
  formed: C-Cl in CC(Cl)C(=O)C=CCC(F)(F)F 73.5, H-Cl in hydrogen chloride, Cl 103.0